Calculated positions (Å), relaxed molecules. Atoms in the order of the SMILES, hydrogens last

{"atoms": ["N", "C", "C", "C", "C", "F", "F", "N", "O", "H", "H", "H", "H", "H", "H", "H", "H"],
 "positions": [[-0.537, -1.775, 1.019], [0.355, -1.361, -0.06], [0.004, -0.036, -0.695], [0.809, 1.2, -0.421], [0.67, 1.706, 0.995], [1.118, 0.774, 1.886], [-0.632, 1.936, 1.295], [-0.991, 0.136, -1.48], [-1.697, -1.066, -1.668], [-1.485, -1.81, 0.67], [-0.516, -1.09, 1.763], [0.33, -2.126, -0.834], [1.37, -1.313, 0.331], [1.87, 1.008, -0.593], [0.486, 1.995, -1.091], [1.226, 2.625, 1.174], [-2.379, -0.803, -2.289]]}

Bonds of each atom but hydrogen, with their lengths:
N1: C2 1.460, H10 1.011, H11 1.012
C2: N1 1.460, C3 1.511, H12 1.089, H13 1.089
C3: C2 1.511, C4 1.500, N8 1.279
C4: C3 1.500, C5 1.510, H14 1.092, H15 1.089
C5: C4 1.510, F6 1.365, F7 1.356, H16 1.089
F6: C5 1.365
F7: C5 1.356
N8: C3 1.279, O9 1.407
O9: N8 1.407, H17 0.959

Double bond: C3=N8

SMILES: NC/C(CC(F)F)=N\O

---

{"atoms": ["C", "C", "C", "C", "N", "O", "C", "C", "C", "C", "S", "H", "H", "H", "H", "H", "H", "H", "H", "H"],
 "positions": [[2.591, -1.355, 1.145], [2.002, -1.297, -0.047], [0.592, -1.734, -0.32], [-0.241, -0.619, -0.906], [-0.389, -0.71, -2.182], [-1.125, 0.343, -2.735], [-0.762, 0.425, -0.027], [-1.354, 1.64, -0.308], [-1.723, 2.357, 0.854], [-1.418, 1.686, 2.006], [-0.672, 0.19, 1.686], [2.062, -1.72, 2.015], [3.615, -1.039, 1.283], [2.55, -0.919, -0.903], [0.593, -2.543, -1.048], [0.134, -2.11, 0.598], [-1.161, 0.09, -3.66], [-1.509, 1.995, -1.31], [-2.197, 3.326, 0.837], [-1.592, 1.994, 3.023]]}

Bonds of each atom but hydrogen, with their lengths:
C1: C2 1.331, H12 1.082, H13 1.080
C2: C1 1.331, C3 1.501, H14 1.084
C3: C2 1.501, C4 1.510, H15 1.088, H16 1.093
C4: C3 1.510, N5 1.288, C7 1.461
N5: C4 1.288, O6 1.399
O6: N5 1.399, H17 0.960
C7: C4 1.461, C8 1.380, S11 1.731
C8: C7 1.380, C9 1.414, H18 1.074
C9: C8 1.414, C10 1.368, H19 1.079
C10: C9 1.368, S11 1.702, H20 1.077
S11: C7 1.731, C10 1.702

Double bonds: C1=C2, C4=N5
Aromatic bonds: C7:C8, C7:S11, C8:C9, C9:C10, C10:S11

SMILES: C=CC/C(=N/O)c1cccs1